Reaction energies (computed, gas phase, 298.15 K, from a machine-learned potential, ±0.6 kcal/mol)

reaction: ΔH (kcal/mol); Gibbs energy of reaction (kcal/mol)
CCC(=O)OC(=O)CCF + C (methane) = CCC (propane) + O=COC(=O)CCF: 8.7; 6.7
CCC(=O)OC(=O)CCF + O (water) = CCC(=O)O (propionic acid) + O=C(O)CCF: -10.3; -11.8